# Vibrations, computed (isolated molecules, harmonic)

## NS(=O)(=O)[C@H]1[C@H](O)[C@@H]1OCCNO, C5H12N2O5S

Vibrational wavenumbers, cm⁻¹: 25, 49, 84, 121, 129, 159, 185, 198, 241, 275, 305, 326, 362, 369, 405, 420, 457, 459, 521, 534, 577, 641, 660, 762, 831, 846, 864, 882, 898, 929, 966, 970, 1004, 1032, 1070, 1107, 1117, 1118, 1143, 1165, 1178, 1201, 1223, 1264, 1274, 1328, 1347, 1378, 1395, 1415, 1418, 1459, 1470, 1472, 1501, 1520, 1593, 3007, 3049, 3088, 3120, 3188, 3199, 3210, 3496, 3500, 3605, 3676, 3762
Zero-point energy: 523.6 kJ/mol
Entropy at 298.15 K (vibrations below 60 cm^-1 counted as 60): 484.2 J/(mol K)
Rotational constants (GHz): 0.878, 0.599, 0.405

## NS(=O)(=O)[C@H]1[C@@H](O)[C@H]1OCCNO, C5H12N2O5S

Vibrational wavenumbers, cm⁻¹: 72, 118, 119, 140, 164, 172, 221, 246, 266, 282, 293, 338, 386, 425, 447, 464, 507, 546, 566, 598, 614, 640, 658, 732, 752, 808, 833, 869, 914, 960, 965, 1008, 1042, 1050, 1087, 1100, 1120, 1134, 1165, 1168, 1197, 1199, 1256, 1270, 1305, 1324, 1362, 1382, 1390, 1396, 1433, 1466, 1469, 1502, 1522, 1539, 1615, 3024, 3036, 3082, 3099, 3124, 3175, 3193, 3201, 3505, 3570, 3668, 3678
Zero-point energy: 526.2 kJ/mol
Entropy at 298.15 K (vibrations below 60 cm^-1 counted as 60): 460.2 J/(mol K)
Rotational constants (GHz): 0.982, 0.660, 0.490

## CN(C)[C@H]1CCN(C(C)(C)C)C1, C10H22N2

Vibrational wavenumbers, cm⁻¹: 38, 56, 80, 122, 172, 213, 250, 253, 262, 266, 281, 298, 313, 336, 354, 370, 408, 453, 482, 489, 518, 558, 624, 769, 813, 885, 896, 927, 942, 943, 957, 997, 1021, 1045, 1045, 1064, 1069, 1100, 1105, 1115, 1140, 1184, 1189, 1236, 1240, 1250, 1260, 1266, 1292, 1303, 1313, 1322, 1337, 1351, 1381, 1394, 1401, 1410, 1424, 1441, 1471, 1484, 1490, 1492, 1497, 1498, 1501, 1508, 1510, 1511, 1514, 1519, 1526, 1534, 2924, 2932, 2937, 2940, 2957, 3035, 3036, 3041, 3069, 3082, 3084, 3099, 3106, 3109, 3114, 3117, 3119, 3121, 3123, 3124, 3131, 3133
Zero-point energy: 827.9 kJ/mol
Entropy at 298.15 K (vibrations below 60 cm^-1 counted as 60): 478.3 J/(mol K)
Rotational constants (GHz): 1.907, 0.507, 0.451

## C=CO[C@H](/C=C/C1CC1)C(C)=O, C10H14O2

Vibrational wavenumbers, cm⁻¹: 30, 54, 66, 92, 109, 122, 131, 177, 204, 264, 282, 311, 363, 429, 494, 541, 552, 593, 662, 718, 776, 780, 826, 844, 853, 861, 922, 967, 986, 994, 1008, 1014, 1032, 1050, 1059, 1082, 1114, 1134, 1171, 1204, 1226, 1231, 1257, 1261, 1307, 1331, 1355, 1374, 1395, 1414, 1452, 1469, 1473, 1481, 1516, 1678, 1719, 1778, 3050, 3063, 3123, 3139, 3148, 3155, 3161, 3166, 3170, 3178, 3209, 3236, 3249, 3272
Zero-point energy: 573.7 kJ/mol
Entropy at 298.15 K (vibrations below 60 cm^-1 counted as 60): 481.0 J/(mol K)
Rotational constants (GHz): 1.736, 0.471, 0.431

## COC#Cc1ccc2sc([C@H](NC(C)=O)C(F)(F)F)nc2c1, C14H11F3N2O2S

Vibrational wavenumbers, cm⁻¹: 4, 15, 17, 31, 40, 52, 60, 69, 80, 98, 140, 149, 162, 198, 209, 236, 275, 293, 324, 327, 344, 357, 382, 423, 443, 495, 499, 515, 526, 549, 554, 565, 593, 604, 625, 648, 663, 707, 725, 746, 750, 827, 827, 878, 903, 919, 971, 980, 1002, 1018, 1061, 1077, 1096, 1118, 1174, 1176, 1179, 1206, 1213, 1225, 1250, 1268, 1277, 1310, 1320, 1350, 1367, 1392, 1408, 1450, 1476, 1480, 1496, 1500, 1503, 1511, 1534, 1555, 1582, 1652, 1763, 2341, 3054, 3061, 3081, 3138, 3145, 3155, 3182, 3198, 3212, 3213, 3619
Zero-point energy: 611.2 kJ/mol
Entropy at 298.15 K (vibrations below 60 cm^-1 counted as 60): 650.5 J/(mol K)
Rotational constants (GHz): 0.466, 0.109, 0.097